Calculated conformers (isolated molecules, atoms numbered as in the SMILES, hydrogens last, from a machine-learned potential, ±0.4 kJ/mol)

OCCN=C=S:

conformer: shape | ΔE (kJ/mol)
1: H7-O1-C2-C3 62°; O1-C2-C3-N4 -63°; C2-C3-N4-C5 -179° | 0.0
2: H7-O1-C2-C3 155°; O1-C2-C3-N4 -66°; C2-C3-N4-C5 32° | 2.7
3: H7-O1-C2-C3 68°; O1-C2-C3-N4 59°; C2-C3-N4-C5 -52° | 5.0
4: H7-O1-C2-C3 179°; O1-C2-C3-N4 -180°; C2-C3-N4-C5 180° | 5.5
5: H7-O1-C2-C3 77°; O1-C2-C3-N4 178°; C2-C3-N4-C5 -177° | 7.0

S=C=NCC1CC1:

1: C2-N3-C4-C5 -21°; N3-C4-C5-C6 80° | 0.0
2: C2-N3-C4-C5 163°; N3-C4-C5-C6 82° | 3.5
3: C2-N3-C4-C5 -180°; N3-C4-C5-C6 -36° | 3.7

S=C=NCc1cccs1:

1: C2-N3-C4-C5 -4°; N3-C4-C5-C6 -103° | 0.0
2: C2-N3-C4-C5 24°; N3-C4-C5-C6 110° | 0.1
3: C2-N3-C4-C5 138°; N3-C4-C5-C6 -120° | 3.9

S=C=NCc1ccncc1:

1: C2-N3-C4-C5 -167°; N3-C4-C5-C6 180° | 0.0
2: C2-N3-C4-C5 8°; N3-C4-C5-C6 -72° | 0.7
3: C2-N3-C4-C5 -179°; N3-C4-C5-C6 -88° | 5.2

C#CCN=[N+]=[N-]:

1: C2-C3-N4-N5 -50° | 0.0
2: C2-C3-N4-N5 -179° | 7.0

C=C(C)CN=[N+]=[N-]:

1: C1-C2-C4-N5 114°; C2-C4-N5-N6 -61° | 0.0
2: C1-C2-C4-N5 -3°; C2-C4-N5-N6 -73° | 2.7
3: C1-C2-C4-N5 -125°; C2-C4-N5-N6 -177° | 4.8
4: C1-C2-C4-N5 1°; C2-C4-N5-N6 -179° | 4.8